Geometry and vibrations, calculated (isolated molecules, Å, at the energy minimum)

**CC(=O)N[C@@](CC(C)C)(C[N+](=O)[O-])[C@H]1C[C@@H](NC(C)=O)C1, C14H25N3O4**

Vibrational wavenumbers, cm⁻¹: 35, 44, 47, 50, 56, 69, 79, 82, 82, 98, 103, 118, 141, 177, 180, 211, 238, 246, 256, 259, 271, 297, 320, 339, 368, 399, 408, 425, 433, 450, 464, 493, 508, 530, 559, 588, 634, 643, 656, 694, 696, 769, 795, 813, 838, 875, 883, 912, 931, 935, 947, 964, 970, 978, 985, 1005, 1020, 1028, 1056, 1060, 1060, 1081, 1092, 1118, 1133, 1159, 1169, 1183, 1200, 1213, 1236, 1243, 1261, 1271, 1286, 1295, 1300, 1301, 1327, 1340, 1365, 1385, 1392, 1400, 1406, 1407, 1408, 1410, 1420, 1428, 1465, 1478, 1479, 1479, 1484, 1496, 1497, 1498, 1502, 1503, 1512, 1528, 1554, 1560, 1613, 1730, 1737, 3024, 3028, 3034, 3038, 3055, 3057, 3081, 3085, 3094, 3095, 3102, 3106, 3108, 3114, 3120, 3124, 3134, 3137, 3150, 3155, 3157, 3157, 3226, 3588, 3662
Zero-point energy: 10.758 eV
Entropy at 298.15 K (vibrations below 60 cm^-1 counted as 60): 677.7 J/(mol K)
Rotational constants (GHz): 0.354, 0.215, 0.202

46
CC(=O)N[C@@](CC(C)C)(C[N+](=O)[O-])[C@H]1C[C@@H](NC(C)=O)C1 C14H25N3O4
H -2.2369 1.6481 -0.3347
O 2.4023 -2.3257 0.2462
H -2.0961 -0.0076 3.0206
H 4.8643 -2.8657 1.3933
C -0.7399 -1.3659 0.3549
H 3.0544 1.4196 -0.4818
N -2.0163 -2.1409 0.3454
H -1.2350 1.3240 3.7958
C -1.4721 0.7156 -2.6374
H 4.6831 -3.5408 -0.2202
O -2.3419 -2.6838 -0.7079
O -2.6704 -2.1824 1.3731
H -2.8602 0.2893 0.5828
C 1.5097 0.5480 0.7903
H 0.2970 1.7529 -0.5662
H -2.9477 3.2524 1.2054
H -2.0068 -0.8494 -4.0561
H -3.1049 0.5369 -3.9825
N -1.3481 -0.2393 -1.6807
H -0.3565 0.1904 2.7922
H 1.5891 0.6472 -2.3070
C -2.0605 0.2310 -3.9413
H 1.4316 -0.3942 1.3239
H -0.0045 -1.9719 -0.1679
C 2.6010 0.4479 -0.2976
C 4.7723 -2.6134 0.3383
C 3.5080 -1.8123 0.1475
C -0.9064 0.0132 -0.3035
H -0.4762 -1.2680 1.3977
C 0.4699 0.7007 -0.3530
C -1.2996 0.7257 2.8865
H 1.5939 1.3686 1.4997
H -0.6995 2.2342 1.4886
O -1.1514 1.8829 -2.4720
C -1.9634 0.8896 0.3988
H -3.6381 2.0158 2.2586
N 3.6848 -0.4937 -0.1167
C 1.5114 0.1435 -1.3465
H -1.7047 -1.1591 -1.8863
C -2.7301 2.5788 2.0337
C -1.5868 1.6272 1.6884
H 5.6675 -2.0817 0.0228
H -2.4850 3.1801 2.9087
H 1.4071 -0.9281 -1.4947
H -1.5356 0.7160 -4.7591
H 4.6268 -0.1559 -0.1803

**OB(O)N1CCCC(Cl)CCC1, C7H15BClNO2**

Vibrational wavenumbers, cm⁻¹: 25, 74, 85, 122, 169, 213, 237, 264, 308, 320, 350, 388, 407, 410, 434, 457, 495, 529, 568, 664, 716, 740, 765, 821, 855, 888, 918, 930, 996, 1022, 1028, 1044, 1066, 1072, 1112, 1145, 1166, 1190, 1216, 1238, 1281, 1284, 1293, 1312, 1331, 1351, 1376, 1383, 1396, 1400, 1408, 1415, 1424, 1481, 1490, 1495, 1500, 1511, 1519, 1550, 2993, 3006, 3026, 3032, 3043, 3053, 3061, 3067, 3074, 3099, 3100, 3106, 3118, 3885, 3904
Zero-point energy: 6.336 eV
Entropy at 298.15 K (vibrations below 60 cm^-1 counted as 60): 458.2 J/(mol K)
Rotational constants (GHz): 1.192, 0.504, 0.467

27
OB(O)N1CCCC(Cl)CCC1 C7H15BClNO2
H -0.2898 2.1148 0.3159
H 0.4217 2.0298 -2.2803
C 0.4849 1.2516 -1.5177
H -0.1171 0.1784 1.7822
H 2.0493 -1.6649 0.6466
O -3.1176 0.0672 -0.0537
H -0.7910 -0.0375 -2.6564
O -2.2526 -1.8435 1.0080
H -3.8510 -0.1653 0.5167
Cl 2.0487 2.3102 2.1223
H -1.5124 -2.4456 1.0668
H -1.6487 1.0437 -1.5662
N -0.8964 -0.6399 -0.6481
C 0.9193 -0.0617 1.5402
H -0.0669 -2.5699 -0.6540
H 0.6264 -2.1519 1.5199
H 1.4387 -0.1909 2.4887
C 1.0017 -1.4046 0.8160
H 1.3737 0.6681 -1.7718
H 0.9212 -1.3217 -1.3439
H 2.4832 0.8489 0.3561
H 1.1618 2.8774 -0.3014
C 1.5471 1.1380 0.8355
B -2.0801 -0.8189 0.1012
C 0.2423 -1.5286 -0.5188
C -0.7738 0.4030 -1.6527
C 0.6774 1.9137 -0.1508

**C[S@@](=O)[C@@H]1CC=CCC1, C7H12OS**

Vibrational wavenumbers, cm⁻¹: 60, 95, 172, 196, 224, 242, 283, 364, 389, 409, 484, 519, 657, 686, 700, 777, 859, 900, 934, 939, 946, 966, 990, 997, 1066, 1086, 1108, 1116, 1167, 1190, 1211, 1273, 1297, 1322, 1333, 1373, 1375, 1388, 1426, 1454, 1478, 1485, 1490, 1503, 1706, 3017, 3023, 3029, 3041, 3047, 3071, 3073, 3093, 3152, 3157, 3162, 3178
Zero-point energy: 4.878 eV
Entropy at 298.15 K (vibrations below 60 cm^-1 counted as 60): 398.4 J/(mol K)
Rotational constants (GHz): 2.849, 0.909, 0.813

21
C[S@@](=O)[C@@H]1CC=CCC1 C7H12OS
H 1.0810 -2.0855 1.5746
C 2.1042 -1.2465 -0.1006
C -0.3736 -1.4925 0.0929
H 1.0677 -3.0933 0.1485
S -2.1027 0.5737 -0.0114
C 1.9303 -0.0151 -0.5830
H 0.7972 1.7348 -0.1913
H -1.1697 -1.9787 0.6590
H -0.5622 -1.6790 -0.9665
H -2.8687 2.7717 0.2888
C 0.6201 0.7206 -0.5531
H 2.7716 0.5098 -1.0186
H 0.2119 0.8122 -1.5647
C -1.8969 2.3045 0.4248
H 3.0891 -1.6951 -0.1355
O -2.2912 0.5288 -1.4837
C 0.9862 -2.0585 0.4845
C -0.4036 0.0145 0.3252
H -1.1709 2.7634 -0.2414
H -0.2315 0.2273 1.3854
H -1.5882 2.3829 1.4662

**C[S@@](=O)[C@H]1CC=CCC1, C7H12OS**

Vibrational wavenumbers, cm⁻¹: 61, 94, 162, 186, 216, 271, 313, 342, 373, 395, 457, 510, 659, 694, 714, 794, 864, 900, 928, 945, 958, 961, 991, 1004, 1065, 1085, 1105, 1118, 1168, 1195, 1211, 1274, 1294, 1323, 1334, 1373, 1379, 1387, 1426, 1457, 1474, 1483, 1487, 1504, 1705, 3005, 3023, 3028, 3039, 3044, 3069, 3074, 3110, 3151, 3157, 3160, 3178
Zero-point energy: 4.877 eV
Entropy at 298.15 K (vibrations below 60 cm^-1 counted as 60): 399.4 J/(mol K)
Rotational constants (GHz): 2.853, 0.928, 0.750

21
C[S@@](=O)[C@H]1CC=CCC1 C7H12OS
C -0.2265 0.6554 -1.0162
H -1.0259 -3.3482 -1.8978
C 0.7189 1.2710 1.7506
C -0.4836 -2.4354 -1.6655
C -0.3139 0.1910 1.4521
O -0.9175 -2.7678 0.9038
C 0.8650 2.2241 0.6007
H 0.2106 0.3105 -1.9546
H 0.9423 -0.8406 0.0424
C -0.0588 -0.3996 0.0716
H 0.5355 2.6950 -1.4114
C 0.4212 1.9557 -0.6284
H -0.5915 -1.7228 -2.4803
H 1.3501 3.1736 0.7899
H -0.2851 -0.5987 2.2011
H 0.4327 1.8202 2.6487
H 0.5633 -2.6622 -1.4703
H 1.6861 0.8104 1.9723
S -1.2150 -1.7794 -0.1619
H -1.2925 0.8178 -1.2135
H -1.3155 0.6301 1.4669